Enthalpies of isomers (computed, gas phase, 298.15 K):

**C6H7N3O3 (±0.02 eV)**

{"isomer": "O=C(C/C=N\\O)Nc1cnco1", "delta_h_relative_to_the_lowest_isomer_listed_ev": 1.575}
{"isomer": "O=C(O)c1nncnc1CCO", "delta_h_relative_to_the_lowest_isomer_listed_ev": 0.651}
{"isomer": "CC(=O)n1cc(CC(=O)O)nn1", "delta_h_relative_to_the_lowest_isomer_listed_ev": 0.000}

**C2H7BO2Si (±0.007 eV)**

{"isomer": "OB(O)/C=C\\[SiH3]", "delta_h_relative_to_the_lowest_isomer_listed_ev": 0.056}
{"isomer": "OB(O)/C=C/[SiH3]", "delta_h_relative_to_the_lowest_isomer_listed_ev": 0.000}

**C6H10N4O (±0.02 eV)**

{"isomer": "CCOc1cc(NN)cnn1", "delta_h_relative_to_the_lowest_isomer_listed_ev": 0.797}
{"isomer": "NCNc1cccnc1NO", "delta_h_relative_to_the_lowest_isomer_listed_ev": 0.370}
{"isomer": "CC(C)(C)n1nnc(C=O)n1", "delta_h_relative_to_the_lowest_isomer_listed_ev": 0.028}
{"isomer": "CCOCc1nncc(N)n1", "delta_h_relative_to_the_lowest_isomer_listed_ev": 0.000}

**C14H17N3O (±0.03 eV)**

{"isomer": "CNc1c(C(C)C)cc(/C=N/O)c2ccncc12", "delta_h_relative_to_the_lowest_isomer_listed_ev": 2.641}
{"isomer": "CCOc1ccccc1[C@@H](N)Cc1cnccn1", "delta_h_relative_to_the_lowest_isomer_listed_ev": 1.598}
{"isomer": "CCc1ccc2cnc(NCNC(C)=O)cc2c1", "delta_h_relative_to_the_lowest_isomer_listed_ev": 0.000}

**C13H23N (±0.01 eV)**

{"isomer": "C1C[C@@H]2CC[C@@H]3CC[C@@H]3CC[C@@H]2CN1", "delta_h_relative_to_the_lowest_isomer_listed_ev": 0.262}
{"isomer": "C1C[C@@H]2CC[C@@H]3CC[C@@H]3CC[C@H]2CN1", "delta_h_relative_to_the_lowest_isomer_listed_ev": 0.104}
{"isomer": "C1C[C@@H]2CC[C@@H]3CC[C@H]3CC[C@H]2CN1", "delta_h_relative_to_the_lowest_isomer_listed_ev": 0.003}
{"isomer": "C1C[C@@H]2CC[C@H]3CC[C@@H]3CC[C@@H]2CN1", "delta_h_relative_to_the_lowest_isomer_listed_ev": 0.000}

**C12H21F3O (±0.011 eV)**

{"isomer": "C[C@@H]1CC[C@H](C(C)(C)C)[C@@H](OC(F)(F)F)C1", "delta_h_relative_to_the_lowest_isomer_listed_ev": 0.145}
{"isomer": "C[C@@H]1CC[C@H](C(C)(C)C)[C@H](OC(F)(F)F)C1", "delta_h_relative_to_the_lowest_isomer_listed_ev": 0.108}
{"isomer": "C[C@@H]1CC[C@@H](C(C)(C)C)[C@H](OC(F)(F)F)C1", "delta_h_relative_to_the_lowest_isomer_listed_ev": 0.071}
{"isomer": "C[C@@H]1CC[C@@H](C(C)(C)C)[C@@H](OC(F)(F)F)C1", "delta_h_relative_to_the_lowest_isomer_listed_ev": 0.000}